Bond strengths, computed (isolated molecules, 298.15 K, some bonds left out, ±0.02 eV)

CC#CC(O)Cl

bond: radicals formed; bond dissociation enthalpy (eV)
- C-C: [CH3] + [C]#CC(O)Cl; 5.526
- C-C: [C]#CC + O[CH]Cl; 5.082
- O-H: CC#CC([O])Cl + [H]; 4.724
- C-H: [CH2]C#CC(O)Cl + [H]; 3.966
- C-H: CC#C[C](O)Cl + [H]; 3.780
- C-O: CC#C[CH]Cl + [OH]; 3.610
- C-Cl: CC#C[CH]O + [Cl]; 3.014

O=Cc1ccc(Cl)s1

- C-H: O=Cc1c[c]c(Cl)s1 + [H]; 5.092
- C-H: O=Cc1[c]cc(Cl)s1 + [H]; 5.030
- C-C: [CH]=O + Clc1cc[c]s1; 4.532
- C-Cl: O=Cc1cc[c]s1 + [Cl]; 4.226
- C-H: O=[C]c1ccc(Cl)s1 + [H]; 3.919

O=C(CCO)c1cccc(C(F)(F)F)c1

- C-F: O=C(CCO)c1cccc([C](F)F)c1 + [F]; 5.163
- C-H: O=C(CCO)c1cc[c]c(C(F)(F)F)c1 + [H]; 4.961
- C-H: O=C(CCO)c1c[c]cc(C(F)(F)F)c1 + [H]; 4.921
- C-H: O=C(CCO)c1[c]c(C(F)(F)F)ccc1 + [H]; 4.915
- C-H: O=C(CCO)c1[c]ccc(C(F)(F)F)c1 + [H]; 4.884
- C-C: O=C(CCO)c1c[c]ccc1 + F[C](F)F; 4.763
- O-H: [O]CCC(=O)c1cccc(C(F)(F)F)c1 + [H]; 4.664
- C-C: O=[C]CCO + FC(F)(F)c1c[c]ccc1; 4.293
- C-O: [CH2]CC(=O)c1cccc(C(F)(F)F)c1 + [OH]; 4.171
- C-H: O=C(C[CH]O)c1cccc(C(F)(F)F)c1 + [H]; 4.132
- C-H: O=C([CH]CO)c1cccc(C(F)(F)F)c1 + [H]; 4.074
- C-C: O=[C]c1cccc(C(F)(F)F)c1 + [CH2]CO; 3.788
- C-C: [CH2]C(=O)c1cccc(C(F)(F)F)c1 + [CH2]O; 3.614

S=C(CCl)OCc1ccco1

- C-H: S=C(CCl)OCc1[c]cco1 + [H]; 5.211
- C-H: S=C(CCl)OCc1c[c]co1 + [H]; 5.210
- C-H: S=C(CCl)OCc1cc[c]o1 + [H]; 5.197
- C-C: [CH2]OC(=S)CCl + [c]1ccco1; 4.769
- C-O: S=[C]CCl + [O]Cc1ccco1; 4.150
- C-H: S=C(CCl)O[CH]c1ccco1 + [H]; 3.714
- C-H: S=C([CH]Cl)OCc1ccco1 + [H]; 3.686
- C-C: S=[C]OCc1ccco1 + [CH2]Cl; 3.636
- C-Cl: [CH2]C(=S)OCc1ccco1 + [Cl]; 3.046
- C-O: [O]C(=S)CCl + [CH2]c1ccco1; 2.013

C=CC(N)C(=O)NCO

- C-H: [CH]=CC(N)C(=O)NCO + [H]; 4.843
- N-H: C=CC(N)C(=O)[N]CO + [H]; 4.836
- C-H: C=[C]C(N)C(=O)NCO + [H]; 4.781
- O-H: C=CC(N)C(=O)NC[O] + [H]; 4.666
- N-H: C=CC([NH])C(=O)NCO + [H]; 4.399
- C-N: C=CC(N)C([NH])=O + [CH2]O; 4.377
- C-N: C=CC(N)[C]=O + [NH]CO; 4.308
- C-H: C=CC(N)C(=O)N[CH]O + [H]; 4.173
- C-O: [CH2]NC(=O)C(N)C=C + [OH]; 4.006
- C-C: [CH]=C + N[CH]C(=O)NCO; 3.758
- C-H: C=C[C](N)C(=O)NCO + [H]; 3.229
- C-N: C=C[CH]C(=O)NCO + [NH2]; 3.029
- C-C: C=C[CH]N + O=[C]NCO; 2.982

NCC1CCN(C(N)=O)C(=O)C1

- N-H: [NH]C(=O)N1CCC(CN)CC1=O + [H]; 4.937
- C-N: NCC1CCN([C]=O)C(=O)C1 + [NH2]; 4.472
- C-N: NCC1CC[N]C(=O)C1 + N[C]=O; 4.339
- N-H: [NH]CC1CCN(C(N)=O)C(=O)C1 + [H]; 4.332
- C-H: NCC1[CH]CN(C(N)=O)C(=O)C1 + [H]; 4.280
- C-H: NC[C]1CCN(C(N)=O)C(=O)C1 + [H]; 4.181
- C-H: NCC1C[CH]N(C(N)=O)C(=O)C1 + [H]; 4.079
- C-H: NCC1[CH]C(=O)N(C(N)=O)CC1 + [H]; 4.022
- C-H: N[CH]C1CCN(C(N)=O)C(=O)C1 + [H]; 4.016
- C-N: [NH2] + [CH2]C1CCN(C(N)=O)C(=O)C1; 3.745
- C-C: [CH2]N + NC(=O)N1CC[CH]CC1=O; 3.480

CCC1CC(Br)CCC1N

- C-H: [CH2]CC1CC(Br)CCC1N + [H]; 4.379
- N-H: CCC1CC(Br)CCC1[NH] + [H]; 4.356
- C-H: CCC1CC(Br)C[CH]C1N + [H]; 4.322
- C-H: C[CH]C1CC(Br)CCC1N + [H]; 4.250
- C-H: CCC1C[C](Br)CCC1N + [H]; 4.235
- C-H: CC[C]1CC(Br)CCC1N + [H]; 4.233
- C-H: CCC1CC(Br)[CH]CC1N + [H]; 4.175
- C-H: CCC1CC(Br)CC[C]1N + [H]; 3.965
- C-C: [CH3] + [CH2]C1CC(Br)CCC1N; 3.845
- C-C: [CH2]C + NC1[CH]CC(Br)CC1; 3.812
- C-N: CCC1[CH]CCC(Br)C1 + [NH2]; 3.735
- C-Br: CCC1C[CH]CCC1N + [Br]; 3.147

O=P(O)(O)c1ncccc1O

- O-P: O=[P](O)c1ncccc1O + [OH]; 5.212
- C-O: O=P(O)(O)c1[c]cccn1 + [OH]; 5.164
- O-H: [O]P(=O)(O)c1ncccc1O + [H]; 5.053
- C-H: O=P(O)(O)c1ncc[c]c1O + [H]; 4.965
- C-H: O=P(O)(O)c1nc[c]cc1O + [H]; 4.906
- C-H: O=P(O)(O)c1n[c]ccc1O + [H]; 4.746
- C-P: O=[P](O)O + Oc1[c]nccc1; 4.453
- O-H: [O]c1cccnc1P(=O)(O)O + [H]; 4.171